Bonds broken and formed (calculated, isolated molecules, 298.15 K, bond dissociation enthalpies in kJ/mol, ±2 kJ/mol)

CC(C)C1CCC(F)CC1 + O → CC(C)C1CCC(O)CC1 + F: ΔH 8 kJ/mol
  broken: C-F in CC(C)C1CCC(F)CC1 484, O-H in O 496
  formed: C-O in CC(C)C1CCC(O)CC1 402, F-H in F 570